## Electron affinities of radicals (calculated, gas phase, 298.15 K, machine-learned potential, ±0.02 eV)

radical: anion | electron affinity (eV)
[C]#CC(=S)CCN: [C-]#CC(=S)CCN | 3.709
[CH2]S(=O)(=O)C=NN: [CH2-]S(=O)(=O)C=NN | 2.611
CS(=O)(=O)C=N[NH]: CS(=O)(=O)C=N[NH-] | 2.638
Fc1ccncc1[S]: Fc1ccncc1[S-] | 2.761
[CH2]C(=O)OCC=CCC: [CH2-]C(=O)OCC=CCC | 1.773
[O]C(=O)c1ccns1: O=C([O-])c1ccns1 | 4.093
N#C[CH]S(=O)(=O)NCS: N#C[CH-]S(=O)(=O)NCS | 3.333
N#CCS(=O)(=O)[N]CS: N#CCS(=O)(=O)[N-]CS | 3.850
N#CCS(=O)(=O)NC[S]: N#CCS(=O)(=O)NC[S-] | 3.201
[O]P(=O)(O)OC=CCF: O=P([O-])(O)OC=CCF | 4.827
C[C](C=O)C(F)(F)F: C[C-](C=O)C(F)(F)F | 2.601